**Conformers, computed (gas phase, atoms numbered as in the SMILES, hydrogens last, ±0.4 kJ/mol)**

**C=C[C@@H](OC/C=C/C(C)=O)[S@](C)=O**

| conformer | shape | relative energy (kJ/mol) |
| --- | --- | --- |
| 1 | C1-C2-C3-O4 0°; C2-C3-O4-C5 -150°; C3-O4-C5-C6 81°; O4-C5-C6-C7 2°; C6-C7-C8-C9 -1° | 0.0 |
| 2 | C1-C2-C3-O4 153°; C2-C3-O4-C5 -125°; C3-O4-C5-C6 -64°; O4-C5-C6-C7 126°; C6-C7-C8-C9 3° | 2.4 |
| 3 | C1-C2-C3-O4 1°; C2-C3-O4-C5 -154°; C3-O4-C5-C6 -177°; O4-C5-C6-C7 3°; C6-C7-C8-C9 -180° | 3.1 |
| 4 | C1-C2-C3-O4 155°; C2-C3-O4-C5 -150°; C3-O4-C5-C6 81°; O4-C5-C6-C7 2°; C6-C7-C8-C9 -179° | 4.3 |
| 5 | C1-C2-C3-O4 -1°; C2-C3-O4-C5 -155°; C3-O4-C5-C6 173°; O4-C5-C6-C7 128°; C6-C7-C8-C9 1° | 5.2 |

**C=C[C@@H](OC/C=C\C(C)=O)[S@@](C)=O**

| conformer | shape | relative energy (kJ/mol) |
| --- | --- | --- |
| 1 | C1-C2-C3-O4 1°; C2-C3-O4-C5 -99°; C3-O4-C5-C6 -75°; O4-C5-C6-C7 177°; C6-C7-C8-C9 -177° | 0.0 |
| 2 | C1-C2-C3-O4 161°; C2-C3-O4-C5 -155°; C3-O4-C5-C6 75°; O4-C5-C6-C7 -172°; C6-C7-C8-C9 172° | 1.8 |
| 3 | C1-C2-C3-O4 135°; C2-C3-O4-C5 -148°; C3-O4-C5-C6 -176°; O4-C5-C6-C7 -174°; C6-C7-C8-C9 -180° | 2.9 |
| 4 | C1-C2-C3-O4 -12°; C2-C3-O4-C5 -146°; C3-O4-C5-C6 -176°; O4-C5-C6-C7 -170°; C6-C7-C8-C9 177° | 3.2 |
| 5 | C1-C2-C3-O4 -13°; C2-C3-O4-C5 -147°; C3-O4-C5-C6 -176°; O4-C5-C6-C7 -178°; C6-C7-C8-C9 -177° | 3.3 |

**C=C[C@@H](OC/C=C\C(C)=O)[S@](C)=O**

| conformer | shape | relative energy (kJ/mol) |
| --- | --- | --- |
| 1 | C1-C2-C3-O4 2°; C2-C3-O4-C5 -146°; C3-O4-C5-C6 -176°; O4-C5-C6-C7 -174°; C6-C7-C8-C9 179° | 0.0 |
| 2 | C1-C2-C3-O4 1°; C2-C3-O4-C5 -149°; C3-O4-C5-C6 73°; O4-C5-C6-C7 -171°; C6-C7-C8-C9 168° | 3.1 |
| 3 | C1-C2-C3-O4 0°; C2-C3-O4-C5 -126°; C3-O4-C5-C6 -99°; O4-C5-C6-C7 95°; C6-C7-C8-C9 -161° | 4.2 |
| 4 | C1-C2-C3-O4 131°; C2-C3-O4-C5 -164°; C3-O4-C5-C6 78°; O4-C5-C6-C7 -114°; C6-C7-C8-C9 -149° | 5.7 |
| 5 | C1-C2-C3-O4 -4°; C2-C3-O4-C5 -168°; C3-O4-C5-C6 163°; O4-C5-C6-C7 105°; C6-C7-C8-C9 154° | 7.4 |

**C=C[C@@H](OC/C=C/C(C)=O)c1ccc(C)cc1**

| conformer | shape | relative energy (kJ/mol) |
| --- | --- | --- |
| 1 | C1-C2-C3-O4 1°; C2-C3-O4-C5 -155°; C3-O4-C5-C6 -67°; O4-C5-C6-C7 128°; C6-C7-C8-C9 1° | 0.0 |
| 2 | C1-C2-C3-O4 -2°; C2-C3-O4-C5 -176°; C3-O4-C5-C6 66°; O4-C5-C6-C7 -126°; C6-C7-C8-C9 1° | 0.5 |
| 3 | C1-C2-C3-O4 2°; C2-C3-O4-C5 -164°; C3-O4-C5-C6 82°; O4-C5-C6-C7 5°; C6-C7-C8-C9 -178° | 1.6 |
| 4 | C1-C2-C3-O4 125°; C2-C3-O4-C5 -170°; C3-O4-C5-C6 -173°; O4-C5-C6-C7 3°; C6-C7-C8-C9 1° | 3.3 |
| 5 | C1-C2-C3-O4 120°; C2-C3-O4-C5 -70°; C3-O4-C5-C6 -70°; O4-C5-C6-C7 126°; C6-C7-C8-C9 -1° | 3.8 |

**C=C[C@@H](OC/C=C/C(C)=O)c1ccc(N)cc1**

| conformer | shape | relative energy (kJ/mol) |
| --- | --- | --- |
| 1 | C1-C2-C3-O4 0°; C2-C3-O4-C5 -158°; C3-O4-C5-C6 -70°; O4-C5-C6-C7 134°; C6-C7-C8-C9 1° | 0.0 |
| 2 | C1-C2-C3-O4 -134°; C2-C3-O4-C5 -167°; C3-O4-C5-C6 -177°; O4-C5-C6-C7 2°; C6-C7-C8-C9 -179° | 1.8 |
| 3 | C1-C2-C3-O4 0°; C2-C3-O4-C5 -170°; C3-O4-C5-C6 -178°; O4-C5-C6-C7 3°; C6-C7-C8-C9 -179° | 1.9 |
| 4 | C1-C2-C3-O4 0°; C2-C3-O4-C5 -164°; C3-O4-C5-C6 82°; O4-C5-C6-C7 5°; C6-C7-C8-C9 -179° | 2.5 |
| 5 | C1-C2-C3-O4 124°; C2-C3-O4-C5 -156°; C3-O4-C5-C6 -68°; O4-C5-C6-C7 129°; C6-C7-C8-C9 1° | 3.3 |

**C=C[C@@H](OC/C=C\C(C)=O)c1ccc(N)cc1**

| conformer | shape | relative energy (kJ/mol) |
| --- | --- | --- |
| 1 | C1-C2-C3-O4 -136°; C2-C3-O4-C5 -167°; C3-O4-C5-C6 180°; O4-C5-C6-C7 -179°; C6-C7-C8-C9 -179° | 0.0 |
| 2 | C1-C2-C3-O4 123°; C2-C3-O4-C5 -172°; C3-O4-C5-C6 179°; O4-C5-C6-C7 -173°; C6-C7-C8-C9 175° | 1.7 |
| 3 | C1-C2-C3-O4 124°; C2-C3-O4-C5 -170°; C3-O4-C5-C6 -177°; O4-C5-C6-C7 178°; C6-C7-C8-C9 -176° | 1.8 |
| 4 | C1-C2-C3-O4 -2°; C2-C3-O4-C5 -171°; C3-O4-C5-C6 72°; O4-C5-C6-C7 -157°; C6-C7-C8-C9 164° | 2.6 |
| 5 | C1-C2-C3-O4 124°; C2-C3-O4-C5 78°; C3-O4-C5-C6 94°; O4-C5-C6-C7 -142°; C6-C7-C8-C9 164° | 7.2 |